# Enthalpies of isomers of C15H21FO2S, calculated (gas phase, 298.15 K, machine-learned potential, ±3 kJ/mol)

isomer: relative enthalpy (kJ/mol)
- COc1cc(SC)ccc1OC[C@@H]1CCCC[C@@H]1F: 0.0
- CC(C)C[C@@](C)(COC(=O)C1CC1)c1cscc1F: 9.4
- OCc1ccc(CO[C@@H]2CCCCCSC2)c(F)c1: 16.7